**Calculated effects of one substituent (isolated molecules, 298.15 K, ±2 kJ/mol)**

Bond dissociation enthalpy

substituent	molecule	product	bond dissociation enthalpy (kJ/mol)
bromo	CC(=O)OCC#CCBr	CC(=O)O[CH]C#CCBr + [H]	361.4
chloro	CC(=O)OCC#CCCl	CC(=O)O[CH]C#CCCl + [H]	363.4
mercapto	CC(=O)OCC#CCS	CC(=O)O[CH]C#CCS + [H]	363.9
isopropyl	CC(=O)OCC#CCC(C)C	CC(=O)O[CH]C#CCC(C)C + [H]	364.5
acetoxy	CC(=O)OCC#CCOC(C)=O	CC(=O)O[CH]C#CCOC(C)=O + [H]	364.5
ethyl	CCCC#CCOC(C)=O	CCCC#C[CH]OC(C)=O + [H]	364.6
methyl	CCC#CCOC(C)=O	CCC#C[CH]OC(C)=O + [H]	364.9
hydroxy	CC(=O)OCC#CCO	CC(=O)O[CH]C#CCO + [H]	365.0
ethynyl	C#CCC#CCOC(C)=O	C#CCC#C[CH]OC(C)=O + [H]	365.5
formyl	CC(=O)OCC#CCC=O	CC(=O)O[CH]C#CCC=O + [H]	365.9
methoxycarbonyl	COC(=O)CC#CCOC(C)=O	COC(=O)CC#C[CH]OC(C)=O + [H]	366.0
trifluoromethyl	CC(=O)OCC#CCC(F)(F)F	CC(=O)O[CH]C#CCC(F)(F)F + [H]	366.2
cyclopropyl	CC(=O)OCC#CCC1CC1	CC(=O)O[CH]C#CCC1CC1 + [H]	366.3
tert-butyl	CC(=O)OCC#CCC(C)(C)C	CC(=O)O[CH]C#CCC(C)(C)C + [H]	366.4
cyano	CC(=O)OCC#CCC#N	CC(=O)O[CH]C#CCC#N + [H]	367.1
methylthio	CSCC#CCOC(C)=O	CSCC#C[CH]OC(C)=O + [H]	367.4
acetamido	CC(=O)NCC#CCOC(C)=O	CC(=O)NCC#C[CH]OC(C)=O + [H]	368.0
carboxy	CC(=O)OCC#CCC(=O)O	CC(=O)O[CH]C#CCC(=O)O + [H]	368.7
phenyl	CC(=O)OCC#CCc1ccccc1	CC(=O)O[CH]C#CCc1ccccc1 + [H]	370.6
benzyl	CC(=O)OCC#CCCc1ccccc1	CC(=O)O[CH]C#CCCc1ccccc1 + [H]	373.4

substituent	molecule	product	bond dissociation enthalpy (kJ/mol)
ethyl	CCCCCOC(C)=O	CCCC[CH]OC(C)=O + [H]	409.4
isopropyl	CC(=O)OCCCC(C)C	CC(=O)O[CH]CCC(C)C + [H]	409.4
amino	CC(=O)OCCCN	CC(=O)O[CH]CCN + [H]	409.8
aminomethyl	CC(=O)OCCCCN	CC(=O)O[CH]CCCN + [H]	410.0
mercapto	CC(=O)OCCCS	CC(=O)O[CH]CCS + [H]	410.4
methylthio	CSCCCOC(C)=O	CSCC[CH]OC(C)=O + [H]	410.9
fluoromethyl	CC(=O)OCCCCF	CC(=O)O[CH]CCCF + [H]	410.9
trimethylsilyl	CC(=O)OCCC[Si](C)(C)C	CC(=O)O[CH]CC[Si](C)(C)C + [H]	411.2
phenyl	CC(=O)OCCCc1ccccc1	CC(=O)O[CH]CCc1ccccc1 + [H]	411.3
bromo	CC(=O)OCCCBr	CC(=O)O[CH]CCBr + [H]	411.4
vinyl	C=CCCCOC(C)=O	C=CCC[CH]OC(C)=O + [H]	411.4
acetoxy	CC(=O)OCCCOC(C)=O	CC(=O)O[CH]CCOC(C)=O + [H]	411.7
acetamido	CC(=O)NCCCOC(C)=O	CC(=O)NCC[CH]OC(C)=O + [H]	412.1
ethynyl	C#CCCCOC(C)=O	C#CCC[CH]OC(C)=O + [H]	412.2
formyl	CC(=O)OCCCC=O	CC(=O)O[CH]CCC=O + [H]	412.5
nitro	CC(=O)OCCC[N+](=O)[O-]	CC(=O)O[CH]CC[N+](=O)[O-] + [H]	412.8
cyanomethyl	CC(=O)OCCCCC#N	CC(=O)O[CH]CCCC#N + [H]	413.4
dimethylamino	CC(=O)OCCCN(C)C	CC(=O)O[CH]CCN(C)C + [H]	413.8
carbamoyl	CC(=O)OCCCC(N)=O	CC(=O)O[CH]CCC(N)=O + [H]	418.5
hydroxy	CC(=O)OCCCO	CC(=O)O[CH]CCO + [H]	421.4

Deprotonation enthalpy

substituent	molecule	product	deprotonation enthalpy (kJ/mol)
formyl	[N-]=[N+]=NC(=O)CC(=O)NCC=O	[N-]=[N+]=NC(=O)CC(=O)[N-]CC=O	1432.0
phenyl	[N-]=[N+]=NC(=O)CC(=O)NCc1ccccc1	[N-]=[N+]=NC(=O)CC(=O)[N-]Cc1ccccc1	1449.6
aminomethyl	[N-]=[N+]=NC(=O)CC(=O)NCCN	[N-]=[N+]=NC(=O)CC(=O)[N-]CCN	1457.5
vinyl	C=CCNC(=O)CC(=O)N=[N+]=[N-]	C=CC[N-]C(=O)CC(=O)N=[N+]=[N-]	1458.5
isopropyl	CC(C)CNC(=O)CC(=O)N=[N+]=[N-]	CC(C)C[N-]C(=O)CC(=O)N=[N+]=[N-]	1466.2
H	CNC(=O)CC(=O)N=[N+]=[N-]	C[N-]C(=O)CC(=O)N=[N+]=[N-]	1472.7